**Enthalpies of homolysis of Cc1cscc1Cc1ccccc1, computed (isolated molecules, 298.15 K, ±2 kJ/mol)**

bond	radicals formed	enthalpy of homolysis (kJ/mol)
C-H	Cc1cs[c]c1Cc1ccccc1 + hydrogen atom, [H]	491.8
C-H	Cc1[c]scc1Cc1ccccc1 + hydrogen atom, [H]	491.6
C-H	Cc1cscc1Cc1cc[c]cc1 + hydrogen atom, [H]	472.3
C-H	Cc1cscc1Cc1[c]cccc1 + hydrogen atom, [H]	470.6
C-H	Cc1cscc1Cc1c[c]ccc1 + hydrogen atom, [H]	470.4
C-C	methyl radical, [CH3] + [c]1cscc1Cc1ccccc1	446.0
C-C	Cc1[c]csc1 + benzyl radical, [CH2]c1ccccc1	394.3
C-C	[CH2]c1cscc1C + phenyl radical, [c]1ccccc1	381.7
C-H	[CH2]c1cscc1Cc1ccccc1 + hydrogen atom, [H]	377.8
C-H	Cc1cscc1[CH]c1ccccc1 + hydrogen atom, [H]	346.3